# Conformers, computed (gas phase, atoms numbered as in the SMILES, hydrogens last, ±0.1 kcal/mol)

## CS[C@@H]1[C@@H](NN)O[C@@H]2C[C@H](/C=N/O)CC[C@@]12C[C@@H]1CN1

conformer	shape	ΔE (kcal/mol)
1	C1-S2-C3-C4 -80°; C3-C4-N5-N6 65°; C4-N5-N6-H27 -161°; C9-C10-C11-N12 120°; C11-N12-O13-H34 -180°; O7 on C8 equatorial; C11 on C10 equatorial; C17 on C16 axial; C3 on C16 equatorial	0.00
2	C1-S2-C3-C4 -74°; C3-C4-N5-N6 173°; C4-N5-N6-H27 -31°; C9-C10-C11-N12 -6°; C11-N12-O13-H34 180°; O7 on C8 equatorial; C11 on C10 equatorial; C17 on C16 axial; C3 on C16 equatorial	1.01
3	C1-S2-C3-C4 -78°; C3-C4-N5-N6 173°; C4-N5-N6-H27 -32°; C9-C10-C11-N12 118°; C11-N12-O13-H34 180°; O7 on C8 equatorial; C11 on C10 equatorial; C17 on C16 axial; C3 on C16 equatorial	1.04
4	C1-S2-C3-C4 -88°; C3-C4-N5-N6 -178°; C4-N5-N6-H27 164°; C9-C10-C11-N12 117°; C11-N12-O13-H34 180°; O7 on C8 equatorial; C11 on C10 equatorial; C17 on C16 axial; C3 on C16 equatorial	3.37
5	C1-S2-C3-C4 -81°; C3-C4-N5-N6 -179°; C4-N5-N6-H27 -76°; C9-C10-C11-N12 -5°; C11-N12-O13-H34 180°; O7 on C8 equatorial; C11 on C10 equatorial; C17 on C16 axial; C3 on C16 equatorial	4.06

## CS[C@@H]1[C@H](NN)O[C@@H]2C[C@H](/C=N/O)CC[C@@]12C[C@@H]1CN1

conformer	shape	ΔE (kcal/mol)
1	C1-S2-C3-C4 -70°; C3-C4-N5-N6 -171°; C4-N5-N6-H27 -85°; C9-C10-C11-N12 118°; C11-N12-O13-H34 180°; O7 on C8 equatorial; C11 on C10 equatorial; C17 on C16 axial; C3 on C16 equatorial	0.00
2	C1-S2-C3-C4 -67°; C3-C4-N5-N6 -171°; C4-N5-N6-H27 32°; C9-C10-C11-N12 118°; C11-N12-O13-H34 180°; O7 on C8 equatorial; C11 on C10 equatorial; C17 on C16 axial; C3 on C16 equatorial	0.56
3	C1-S2-C3-C4 -73°; C3-C4-N5-N6 -75°; C4-N5-N6-H27 -32°; C9-C10-C11-N12 116°; C11-N12-O13-H34 180°; O7 on C8 equatorial; C11 on C10 equatorial; C17 on C16 axial; C3 on C16 equatorial	1.74
4	C1-S2-C3-C4 -78°; C3-C4-N5-N6 95°; C4-N5-N6-H27 105°; C9-C10-C11-N12 -3°; C11-N12-O13-H34 -180°; O7 on C8 equatorial; C11 on C10 equatorial; C17 on C16 axial; C3 on C16 equatorial	4.35

## CS[C@@H]1[C@H](NO)[C@@H]1NO

conformer	shape	ΔE (kcal/mol)
1	C1-S2-C3-C4 158°; C3-C4-N5-O6 -164°; C4-N5-O6-H16 109°; C4-C7-N8-O9 -151°; C7-N8-O9-H19 -126°	0.00
2	C1-S2-C3-C4 148°; C3-C4-N5-O6 88°; C4-N5-O6-H16 -117°; C4-C7-N8-O9 71°; C7-N8-O9-H19 125°	0.04
3	C1-S2-C3-C4 -71°; C3-C4-N5-O6 -152°; C4-N5-O6-H16 58°; C4-C7-N8-O9 63°; C7-N8-O9-H19 122°; hydrogen bond O6-H···O9 1.95 Å	1.01
4	C1-S2-C3-C4 -76°; C3-C4-N5-O6 -134°; C4-N5-O6-H16 68°; C4-C7-N8-O9 -139°; C7-N8-O9-H19 115°	2.69

19
CS[C@@H]1[C@H](NO)[C@@H]1NO conformer 1, 0.00 kcal/mol
C -0.254 1.245 2.498
S 0.365 -0.290 1.784
C -0.826 -0.467 0.483
C -0.481 -1.309 -0.725
N 0.847 -1.849 -0.794
O 1.062 -2.276 -2.150
C -0.600 0.175 -0.879
N 0.601 0.896 -1.162
O 0.439 2.219 -0.599
H -0.187 2.046 1.767
H -1.281 1.122 2.837
H 0.377 1.469 3.354
H -1.851 -0.547 0.822
H -1.271 -1.921 -1.143
H 0.883 -2.717 -0.273
H 1.690 -1.628 -2.477
H -1.466 0.561 -1.395
H 1.337 0.486 -0.591
H 0.614 2.784 -1.355

19
CS[C@@H]1[C@H](NO)[C@@H]1NO conformer 2, 0.04 kcal/mol
C 0.455 -2.635 0.830
S 1.342 -1.230 0.126
C 0.050 -0.581 -0.902
C -0.025 0.907 -1.151
N 0.872 1.736 -0.409
O 2.099 1.846 -1.150
C -1.090 0.224 -0.328
N -1.145 0.416 1.089
O -1.605 1.770 1.306
H 0.146 -3.327 0.049
H -0.411 -2.290 1.390
H 1.146 -3.140 1.500
H -0.198 -1.205 -1.749
H -0.269 1.211 -2.163
H 0.508 2.681 -0.392
H 2.736 1.442 -0.555
H -2.060 0.091 -0.785
H -0.185 0.444 1.420
H -2.364 1.640 1.877

19
CS[C@@H]1[C@H](NO)[C@@H]1NO conformer 3, 1.01 kcal/mol
C -2.268 -1.050 -1.388
S -1.690 0.596 -0.923
C 0.052 0.362 -1.193
C 0.870 -0.511 -0.276
N 0.221 -1.237 0.769
O 1.125 -1.435 1.854
C 1.049 0.997 -0.244
N 0.557 1.796 0.838
O 1.250 1.397 2.043
H -1.800 -1.804 -0.762
H -2.051 -1.241 -2.436
H -3.345 -1.058 -1.239
H 0.338 0.362 -2.235
H 1.665 -1.079 -0.739
H -0.565 -0.705 1.130
H 1.396 -0.546 2.129
H 1.946 1.396 -0.695
H -0.408 1.547 1.027
H 1.661 2.212 2.338

19
CS[C@@H]1[C@H](NO)[C@@H]1NO conformer 4, 2.69 kcal/mol
C 2.152 -1.400 -1.060
S 0.956 -0.111 -1.468
C 0.826 0.641 0.135
C 0.042 -0.005 1.252
N -0.562 -1.274 0.994
O -1.910 -1.288 1.471
C -0.474 1.256 0.582
N -1.635 1.092 -0.249
O -1.484 1.888 -1.439
H 1.757 -2.052 -0.284
H 3.090 -0.956 -0.734
H 2.324 -1.972 -1.968
H 1.710 1.188 0.432
H 0.433 0.102 2.254
H -0.623 -1.400 -0.012
H -2.373 -0.670 0.888
H -0.378 2.192 1.119
H -2.411 1.547 0.217
H -1.441 1.222 -2.131

## CS[C@@H]1[C@@H](O)C[C@@](C=O)(C(C)(C)C)C[C@@H]1P(C)C

conformer	shape	ΔE (kcal/mol)
1	C1-S2-C3-C4 70°; C3-C4-O5-H24 -56°; C6-C7-C8-O9 -112°; C6-C7-C10-C11 75°; C14-C15-P16-C17 169°	0.00
2	C1-S2-C3-C4 45°; C3-C4-O5-H24 -32°; C6-C7-C8-O9 26°; C6-C7-C10-C11 -47°; C14-C15-P16-C17 52°; S2 on C3 equatorial; O5 on C4 equatorial; C8 on C7 axial; C10 on C7 equatorial; P16 on C15 axial	1.45
3	C1-S2-C3-C4 -83°; C3-C4-O5-H24 -174°; C6-C7-C8-O9 27°; C6-C7-C10-C11 73°; C14-C15-P16-C17 61°; S2 on C3 equatorial; O5 on C4 equatorial; C8 on C7 axial; C10 on C7 equatorial; P16 on C15 axial	2.36
4	C1-S2-C3-C4 71°; C3-C4-O5-H24 -165°; C6-C7-C8-O9 19°; C6-C7-C10-C11 -167°; C14-C15-P16-C17 172°	2.56
5	C1-S2-C3-C4 -43°; C3-C4-O5-H24 -72°; C6-C7-C8-O9 25°; C6-C7-C10-C11 55°; C14-C15-P16-C17 173°	2.60

## CS[C@@H]1[C@@H](O)C[C@](C=O)(C(C)(C)C)C[C@@H]1P(C)C

conformer	shape	ΔE (kcal/mol)
1	C1-S2-C3-C4 -78°; C3-C4-O5-H24 131°; C6-C7-C8-O9 -20°; C6-C7-C10-C11 48°; C14-C15-P16-C17 85°; S2 on C3 axial; O5 on C4 axial; C8 on C7 axial; C10 on C7 equatorial; P16 on C15 equatorial; hydrogen bond O5-H···O9 2.00 Å	0.00
2	C1-S2-C3-C4 -143°; C3-C4-O5-H24 136°; C6-C7-C8-O9 -22°; C6-C7-C10-C11 -73°; C14-C15-P16-C17 72°; S2 on C3 axial; O5 on C4 axial; C8 on C7 axial; C10 on C7 equatorial; P16 on C15 equatorial; hydrogen bond O5-H···O9 2.04 Å	0.41
3	C1-S2-C3-C4 -137°; C3-C4-O5-H24 -58°; C6-C7-C8-O9 143°; C6-C7-C10-C11 55°; C14-C15-P16-C17 70°; S2 on C3 axial; O5 on C4 axial; C8 on C7 axial; C10 on C7 equatorial; P16 on C15 equatorial	1.18
4	C1-S2-C3-C4 -76°; C3-C4-O5-H24 -168°; C6-C7-C8-O9 141°; C6-C7-C10-C11 172°; C14-C15-P16-C17 83°; S2 on C3 axial; O5 on C4 axial; C8 on C7 axial; C10 on C7 equatorial; P16 on C15 equatorial	1.66

## CS[C@@H]1[C@H](O)C[C@@](C=O)(C(C)(C)C)C[C@H]1P(C)C

conformer	shape	ΔE (kcal/mol)
1	C1-S2-C3-C4 -69°; C3-C4-O5-H24 43°; C6-C7-C8-O9 -145°; C6-C7-C10-C11 -70°; C14-C15-P16-C17 -42°; S2 on C3 equatorial; O5 on C4 axial; C8 on C7 axial; C10 on C7 equatorial; P16 on C15 equatorial	0.00
2	C1-S2-C3-C4 -61°; C3-C4-O5-H24 41°; C6-C7-C8-O9 -146°; C6-C7-C10-C11 -71°; C14-C15-P16-C17 -37°; S2 on C3 equatorial; O5 on C4 axial; C8 on C7 axial; C10 on C7 equatorial; P16 on C15 equatorial	0.47
3	C1-S2-C3-C4 93°; C3-C4-O5-H24 62°; C6-C7-C8-O9 -145°; C6-C7-C10-C11 -72°; C14-C15-P16-C17 64°; S2 on C3 equatorial; O5 on C4 axial; C8 on C7 axial; C10 on C7 equatorial; P16 on C15 equatorial	1.59
4	C1-S2-C3-C4 -63°; C3-C4-O5-H24 40°; C6-C7-C8-O9 -144°; C6-C7-C10-C11 50°; C14-C15-P16-C17 -156°; S2 on C3 equatorial; O5 on C4 axial; C8 on C7 axial; C10 on C7 equatorial; P16 on C15 equatorial	1.91
5	C1-S2-C3-C4 -130°; C3-C4-O5-H24 62°; C6-C7-C8-O9 -145°; C6-C7-C10-C11 49°; C14-C15-P16-C17 33°; S2 on C3 equatorial; O5 on C4 axial; C8 on C7 axial; C10 on C7 equatorial; P16 on C15 equatorial	2.57